**Calculated heats of reaction (gas phase, 298.15 K, machine-learned potential, ±2 kJ/mol)**

| reaction | ΔH (kJ/mol) | Gibbs energy of reaction (kJ/mol) | log10 K |
| --- | --- | --- | --- |
| OCc1cc(O)on1 = O=Cc1cc(O)on1 + [H][H] | 74.0 | 40.2 | -7.1 |